Bonds broken and formed (calculated, isolated molecules, 298.15 K, bond dissociation enthalpies in kcal/mol, from a machine-learned potential, ±0.6 kcal/mol)

NC(=O)CC(=O)Nc1cccc(C(=O)O)c1 + hydrogen fluoride, F → NC(=O)CF + O=CNc1cccc(C(=O)O)c1
Broken: C-C in NC(=O)CC(=O)Nc1cccc(C(=O)O)c1 86.9, F-H in hydrogen fluoride, F 136.3
Formed: C-F in NC(=O)CF 108.8, C-H in O=CNc1cccc(C(=O)O)c1 94.2
ΔH = 223.2 - 203.0 = 20.2 kcal/mol

NC(=O)CC(=O)Nc1cccc(F)c1 + chlorine, ClCl → hydrogen chloride, Cl + NC(=O)C(Cl)C(=O)Nc1cccc(F)c1
Broken: H-C in NC(=O)CC(=O)Nc1cccc(F)c1 92.5, Cl-Cl in chlorine, ClCl 57.8
Formed: H-Cl in hydrogen chloride, Cl 103.0, C-Cl in NC(=O)C(Cl)C(=O)Nc1cccc(F)c1 71.4
ΔH = 150.3 - 174.4 = -24.1 kcal/mol

NC(=O)CC(=O)Nc1cccc([N+](=O)[O-])c1 + hydrogen, [H][H] → ammonia, N + O=CCC(=O)Nc1cccc([N+](=O)[O-])c1
Broken: N-C in NC(=O)CC(=O)Nc1cccc([N+](=O)[O-])c1 102.7, H-H in hydrogen, [H][H] 104.1
Formed: N-H in ammonia, N 107.2, C-H in O=CCC(=O)Nc1cccc([N+](=O)[O-])c1 91.0
ΔH = 206.8 - 198.2 = 8.6 kcal/mol